Bond lengths and angles of NC(=O)[C@@H]1[C@H](O)CCCC(/C=N/O)(/C=N/O)[C@@H]1N, computed (isolated molecules, atoms numbered as in the SMILES, hydrogens last)

bond: length (Å)
- N1-C2: 1.350
- C2=O3: 1.226
- C2-C4: 1.525
- C4-C5: 1.535
- C5-O6: 1.420
- C5-C7: 1.525
- C7-C8: 1.528
- C8-C9: 1.529
- C9-C10: 1.542
- C10-C11: 1.510
- C11=N12: 1.272
- N12-O13: 1.402
- C10-C14: 1.505
- C14=N15: 1.273
- N15-O16: 1.405
- C10-C17: 1.555
- C17-N18: 1.465
- C17-C4: 1.548

angle: value (degrees)
- N1-C2-O3: 122.2
- N1-C2-C4: 114.0
- O3-C2-C4: 123.9
- C2-C4-C5: 110.4
- C2-C4-C17: 110.1
- C5-C4-C17: 117.3
- C4-C5-O6: 112.9
- C4-C5-C7: 114.4
- O6-C5-C7: 106.5
- C5-C7-C8: 116.1
- C7-C8-C9: 112.9
- C8-C9-C10: 117.4
- C9-C10-C11: 105.7
- C9-C10-C14: 109.1